Computed bonds broken and formed (gas phase, 298.15 K, bond dissociation enthalpies in kcal/mol, from a machine-learned potential, ±0.5 kcal/mol)

CCc1ccc(SC)o1 + water, O → methanol, CO + CSc1ccc(C)o1; broken C-C in CCc1ccc(SC)o1 74.0, O-H in water, O 118.6; formed C-O in methanol, CO 91.8, C-H in CSc1ccc(C)o1 84.9; ΔH 192.6 - 176.7 = 15.9 kcal/mol